Electron affinities of radicals, calculated (isolated molecules, 298.15 K, from a machine-learned potential, ±0.5 kcal/mol):

radical	anion	electron affinity (kcal/mol)
[O]B(O)c1ccncc1	[O-]B(O)c1ccncc1	83.0
[O]B(O)c1cccnn1	[O-]B(O)c1cccnn1	83.2
[O]B(O)c1ccnnc1	[O-]B(O)c1ccnnc1	88.6